Relaxed molecules, computed positions (Å). Atoms in the order of the SMILES, hydrogens last

COC(COC(C)=O)(OC)C(C)C:

C1: at (0.139, -1.233, 2.862)
O2: at (0.122, -1.526, 1.476)
C3: at (0.042, -0.411, 0.608)
C4: at (0.017, -1.109, -0.754)
O5: at (-0.090, -0.165, -1.819)
C6: at (1.007, 0.063, -2.567)
C7: at (0.733, 1.141, -3.572)
O8: at (2.048, -0.528, -2.446)
O9: at (1.148, 0.440, 0.758)
C10: at (2.429, -0.182, 0.755)
C11: at (-1.189, 0.457, 0.918)
C12: at (-2.483, -0.339, 0.802)
C13: at (-1.271, 1.750, 0.112)
H14: at (0.767, -0.369, 3.078)
H15: at (0.551, -2.111, 3.353)
H16: at (-0.866, -1.051, 3.245)
H17: at (0.910, -1.715, -0.875)
H18: at (-0.859, -1.749, -0.809)
H19: at (0.382, 2.034, -3.061)
H20: at (-0.053, 0.815, -4.249)
H21: at (1.638, 1.354, -4.128)
H22: at (2.506, -0.929, 1.545)
H23: at (3.140, 0.617, 0.943)
H24: at (2.654, -0.640, -0.205)
H25: at (-1.055, 0.749, 1.962)
H26: at (-2.433, -1.278, 1.351)
H27: at (-3.313, 0.246, 1.198)
H28: at (-2.713, -0.564, -0.240)
H29: at (-2.050, 2.384, 0.537)
H30: at (-1.524, 1.556, -0.927)
H31: at (-0.330, 2.295, 0.146)

O=C1C[C@H](C(F)(F)F)C(=O)N1:

O1: at (1.058, -2.660, 0.838)
C2: at (0.537, -1.687, 0.363)
C3: at (1.176, -0.342, 0.080)
C4: at (0.065, 0.516, -0.529)
C5: at (-0.210, 1.765, 0.279)
F6: at (-0.594, 1.457, 1.524)
F7: at (0.900, 2.507, 0.379)
F8: at (-1.153, 2.521, -0.265)
C9: at (-1.168, -0.392, -0.568)
O10: at (-2.258, -0.119, -0.990)
N11: at (-0.788, -1.607, -0.036)
H12: at (2.017, -0.485, -0.595)
H13: at (1.565, 0.063, 1.012)
H14: at (0.282, 0.840, -1.546)
H15: at (-1.428, -2.379, 0.051)

C=C/C=C\Oc1ccccc1:

C1: at (1.261, -3.520, 2.551)
C2: at (0.976, -2.395, 1.884)
C3: at (-0.374, -1.893, 1.710)
C4: at (-0.679, -0.747, 1.089)
O5: at (0.299, 0.092, 0.633)
C6: at (-0.014, 0.917, -0.419)
C7: at (0.697, 2.109, -0.500)
C8: at (0.456, 2.975, -1.556)
C9: at (-0.491, 2.659, -2.527)
C10: at (-1.189, 1.463, -2.437)
C11: at (-0.953, 0.579, -1.385)
H12: at (0.481, -4.117, 3.004)
H13: at (2.279, -3.865, 2.657)
H14: at (1.774, -1.812, 1.443)
H15: at (-1.196, -2.467, 2.113)
H16: at (-1.693, -0.393, 0.966)
H17: at (1.424, 2.338, 0.266)
H18: at (1.008, 3.903, -1.619)
H19: at (-0.676, 3.337, -3.347)
H20: at (-1.915, 1.201, -3.194)
H21: at (-1.474, -0.365, -1.335)

C=C(C)CC[C@H](O)Br:

C1: at (-1.979, -0.138, -0.613)
C2: at (-0.930, -0.644, 0.046)
C3: at (-1.005, -1.010, 1.499)
C4: at (0.388, -0.876, -0.646)
C5: at (1.544, -0.013, -0.134)
C6: at (1.380, 1.485, -0.313)
O7: at (0.328, 2.045, 0.370)
Br8: at (1.255, 1.897, -2.268)
H9: at (-1.907, 0.124, -1.661)
H10: at (-2.929, 0.016, -0.120)
H11: at (-0.336, -0.390, 2.096)
H12: at (-0.701, -2.048, 1.646)
H13: at (-2.015, -0.888, 1.885)
H14: at (0.274, -0.717, -1.717)
H15: at (0.673, -1.922, -0.503)
H16: at (2.462, -0.314, -0.638)
H17: at (1.693, -0.175, 0.937)
H18: at (2.277, 2.021, -0.023)
H19: at (-0.473, 1.548, 0.159)